**Computed conformers of C[Si](C)(C)[C@H](CCN1C[C@H]2CS[C@H]2[C@@H]1C(F)F)c1ncc[nH]1 (isolated molecules, atoms numbered as in the SMILES, hydrogens last, machine-learned potential, ±0.004 eV)**

conformer,shape,relative energy (eV)
1,C1-Si2-C5-C6 171°; Si2-C5-C6-C7 151°; C5-C6-C7-N8 54°; C6-C7-N8-C9 69°; C13-C14-C15-F16 -175°,0.000
2,C1-Si2-C5-C6 173°; Si2-C5-C6-C7 -176°; C5-C6-C7-N8 -53°; C6-C7-N8-C9 166°; C13-C14-C15-F16 -54°,0.068
3,C1-Si2-C5-C6 78°; Si2-C5-C6-C7 180°; C5-C6-C7-N8 110°; C6-C7-N8-C9 72°; C13-C14-C15-F16 -49°; hydrogen bond N22-H···N8 2.04 Å,0.078
4,C1-Si2-C5-C6 -62°; Si2-C5-C6-C7 159°; C5-C6-C7-N8 58°; C6-C7-N8-C9 85°; C13-C14-C15-F16 61°,0.116
5,C1-Si2-C5-C6 55°; Si2-C5-C6-C7 170°; C5-C6-C7-N8 179°; C6-C7-N8-C9 -75°; C13-C14-C15-F16 -51°,0.202